**Bond lengths and angles (computed, isolated molecules, atoms numbered as in the SMILES, hydrogens last)**

**CN[C@H]1[C@H]2C[C@H]2C[C@@H](C)[C@@H]1OC(F)(F)F**

bond: length (Å)
- C1-N2: 1.455
- N2-C3: 1.456
- C3-C4: 1.513
- C4-C5: 1.499
- C5-C6: 1.504
- C6-C7: 1.516
- C7-C8: 1.528
- C8-C9: 1.521
- C8-C10: 1.521
- C10-O11: 1.458
- O11-C12: 1.333
- C12-F13: 1.324
- C12-F14: 1.343
- C12-F15: 1.338
- C10-C3: 1.524
- C6-C4: 1.508

angle: value (degrees)
- C1-N2-C3: 113.0
- N2-C3-C4: 110.6
- N2-C3-C10: 109.6
- C4-C3-C10: 112.7
- C3-C4-C5: 120.1
- C3-C4-C6: 120.7
- C5-C4-C6: 60.0
- C4-C5-C6: 60.3
- C5-C6-C7: 120.0
- C5-C6-C4: 59.7
- C7-C6-C4: 119.2
- C6-C7-C8: 113.4
- C7-C8-C9: 110.3
- C7-C8-C10: 108.2

**C1CS[C@H]2CCCS[C@H]2C1**

bond: length (Å)
- C1-C2: 1.520
- C2-S3: 1.807
- S3-C4: 1.813
- C4-C5: 1.528
- C5-C6: 1.525
- C6-C7: 1.520
- C7-S8: 1.806
- S8-C9: 1.813
- C9-C10: 1.528
- C10-C1: 1.525
- C9-C4: 1.531

angle: value (degrees)
- C2-C1-C10: 111.9
- C1-C2-S3: 112.2
- C2-S3-C4: 98.0
- S3-C4-C5: 109.1
- S3-C4-C9: 113.4
- C5-C4-C9: 112.5
- C4-C5-C6: 114.2
- C5-C6-C7: 111.9
- C6-C7-S8: 112.2
- C7-S8-C9: 98.0
- S8-C9-C10: 109.1
- S8-C9-C4: 113.4
- C10-C9-C4: 112.6
- C9-C10-C1: 114.2

**C1CS[C@H]2CCCS[C@@H]2C1**

bond: length (Å)
- C1-C2: 1.519
- C2-S3: 1.805
- S3-C4: 1.817
- C4-C5: 1.526
- C5-C6: 1.524
- C6-C7: 1.519
- C7-S8: 1.805
- S8-C9: 1.817
- C9-C10: 1.526
- C10-C1: 1.524
- C9-C4: 1.525

angle: value (degrees)
- C2-C1-C10: 111.9
- C1-C2-S3: 111.9
- C2-S3-C4: 99.0
- S3-C4-C5: 106.4
- S3-C4-C9: 110.8
- C5-C4-C9: 112.9
- C4-C5-C6: 113.3
- C5-C6-C7: 111.9
- C6-C7-S8: 111.9
- C7-S8-C9: 98.8
- S8-C9-C10: 106.6
- S8-C9-C4: 110.8
- C10-C9-C4: 113.0
- C9-C10-C1: 113.3

**CC(C)(C)[C@H]1C=C1c1ccc(Cl)cc1**

bond: length (Å)
- C1-C2: 1.523
- C2-C3: 1.528
- C2-C4: 1.528
- C2-C5: 1.526
- C5-C6: 1.504
- C6=C7: 1.303
- C7-C8: 1.443
- C8:C9: 1.399
- C9:C10: 1.386
- C10:C11: 1.391
- C11-Cl12: 1.730
- C11:C13: 1.388
- C13:C14: 1.389
- C7-C5: 1.501
- C14:C8: 1.396

angle: value (degrees)
- C1-C2-C3: 109.5
- C1-C2-C4: 109.7
- C1-C2-C5: 111.4
- C3-C2-C4: 109.3
- C3-C2-C5: 108.8
- C4-C2-C5: 108.2
- C2-C5-C6: 122.5
- C2-C5-C7: 123.2
- C6-C5-C7: 51.4
- C5-C6-C7: 64.2
- C6-C7-C8: 150.3
- C6-C7-C5: 64.4
- C8-C7-C5: 145.2
- C7-C8-C9: 120.6

**CC(=O)c1nc(C#N)ccc1[C@H](O)COc1ccnnc1**

bond: length (Å)
- C1-C2: 1.500
- C2=O3: 1.215
- C2-C4: 1.507
- C4:N5: 1.336
- N5:C6: 1.331
- C6-C7: 1.443
- C7#N8: 1.157
- C6:C9: 1.391
- C9:C10: 1.384
- C10:C11: 1.394
- C11-C12: 1.510
- C12-O13: 1.417
- C12-C14: 1.518
- C14-O15: 1.426
- O15-C16: 1.349
- C16:C17: 1.377
- C17:C18: 1.397
- C18:N19: 1.325
- N19:N20: 1.339
- N20:C21: 1.321
- C11:C4: 1.407
- C21:C16: 1.402

angle: value (degrees)
- C1-C2-O3: 122.3
- C1-C2-C4: 117.3
- O3-C2-C4: 120.3
- C2-C4-N5: 113.9
- C2-C4-C11: 123.1
- N5-C4-C11: 123.0
- C4-N5-C6: 118.3
- N5-C6-C7: 116.7
- N5-C6-C9: 123.4
- C7-C6-C9: 119.9
- C6-C7-N8: 178.0
- C6-C9-C10: 117.9
- C9-C10-C11: 120.1
- C10-C11-C12: 118.5

**COCc1nc(OC(F)(F)F)n(C)c1C(C)=O**

bond: length (Å)
- C1-O2: 1.415
- O2-C3: 1.415
- C3-C4: 1.498
- C4:N5: 1.374
- N5:C6: 1.305
- C6-O7: 1.359
- O7-C8: 1.367
- C8-F9: 1.321
- C8-F10: 1.321
- C8-F11: 1.321
- C6:N12: 1.341
- N12-C13: 1.457
- N12:C14: 1.396
- C14-C15: 1.466
- C15-C16: 1.504
- C15=O17: 1.221
- C14:C4: 1.383

angle: value (degrees)
- C1-O2-C3: 112.2
- O2-C3-C4: 113.4
- C3-C4-N5: 119.0
- C3-C4-C14: 130.5
- N5-C4-C14: 110.4
- C4-N5-C6: 104.0
- N5-C6-O7: 127.2
- N5-C6-N12: 115.1
- O7-C6-N12: 117.6
- C6-O7-C8: 118.1
- O7-C8-F9: 106.0
- O7-C8-F10: 112.2
- O7-C8-F11: 112.2
- F9-C8-F10: 108.7